**Electron affinities of radicals, computed (isolated molecules, 298.15 K, ±2 kJ/mol)**

{"radical": "[NH]CC1CN1OC(F)(F)F", "anion": "[NH-]CC1CN1OC(F)(F)F", "electron_affinity_kj_per_mol": 123.3}